Acidities, computed (gas phase, 298.15 K, ±0.03 eV)

COCNC(=O)C(CF)C(C)=O:

ion formed	atom	deprotonation enthalpy (eV)
COCNC(=O)[C-](CF)C(C)=O	C	14.321
COC[N-]C(=O)C(CF)C(C)=O	N	14.894
[CH2-]C(=O)C(CF)C(=O)NCOC	C	15.091

CS(=O)(=O)C(CC1CC1)C(=O)NCCN:

ion formed	atom	deprotonation enthalpy (eV)
CS(=O)(=O)C(CC1CC1)C(=O)[N-]CCN	N	14.969
CS(=O)(=O)[C-](CC1CC1)C(=O)NCCN	C	15.011
[CH2-]S(=O)(=O)C(CC1CC1)C(=O)NCCN	C	15.428

CS(=O)(=O)C(CF)C(=O)NCC(N)=O:

ion formed	atom	deprotonation enthalpy (eV)
CS(=O)(=O)[C-](CF)C(=O)NCC(N)=O	C	14.070
CS(=O)(=O)C(CF)C(=O)[N-]CC(N)=O	N	14.392
[CH2-]S(=O)(=O)C(CF)C(=O)NCC(N)=O	C	14.883
CS(=O)(=O)C(CF)C(=O)NCC([NH-])=O	N	14.889
CS(=O)(=O)C(CF)C(=O)N[CH-]C(N)=O	C	15.274